# Conformers, calculated (gas phase, atoms numbered as in the SMILES, hydrogens last, machine-learned potential, ±0.4 kJ/mol)

## C=C(C)CC(=O)NCS(C)(=O)=O

| conformer | shape | relative energy (kJ/mol) |
| --- | --- | --- |
| 1 | C1-C2-C4-C5 -106°; C2-C4-C5-O6 -149°; C4-C5-N7-C8 174°; C5-N7-C8-S9 -95°; N7-C8-S9-C10 69° | 0.00 |
| 2 | C1-C2-C4-C5 -102°; C2-C4-C5-O6 -76°; C4-C5-N7-C8 -167°; C5-N7-C8-S9 98°; N7-C8-S9-C10 -65° | 1.71 |
| 3 | C1-C2-C4-C5 -105°; C2-C4-C5-O6 -82°; C4-C5-N7-C8 -167°; C5-N7-C8-S9 98°; N7-C8-S9-C10 -64° | 1.72 |
| 4 | C1-C2-C4-C5 119°; C2-C4-C5-O6 -19°; C4-C5-N7-C8 -178°; C5-N7-C8-S9 98°; N7-C8-S9-C10 -68° | 7.34 |
| 5 | C1-C2-C4-C5 5°; C2-C4-C5-O6 -91°; C4-C5-N7-C8 180°; C5-N7-C8-S9 -98°; N7-C8-S9-C10 69° | 8.92 |

## C=C(C)CC(=O)NCc1ccc(C)cc1

| conformer | shape | relative energy (kJ/mol) |
| --- | --- | --- |
| 1 | C1-C2-C4-C5 -113°; C2-C4-C5-O6 -137°; C4-C5-N7-C8 -173°; C5-N7-C8-C9 92°; N7-C8-C9-C10 -70° | 0.00 |
| 2 | C1-C2-C4-C5 -115°; C2-C4-C5-O6 -134°; C4-C5-N7-C8 -168°; C5-N7-C8-C9 87°; N7-C8-C9-C10 -80° | 0.22 |
| 3 | C1-C2-C4-C5 -107°; C2-C4-C5-O6 -149°; C4-C5-N7-C8 172°; C5-N7-C8-C9 -90°; N7-C8-C9-C10 -103° | 2.68 |
| 4 | C1-C2-C4-C5 -111°; C2-C4-C5-O6 -140°; C4-C5-N7-C8 -179°; C5-N7-C8-C9 -175°; N7-C8-C9-C10 84° | 5.57 |
| 5 | C1-C2-C4-C5 -111°; C2-C4-C5-O6 -140°; C4-C5-N7-C8 -179°; C5-N7-C8-C9 -162°; N7-C8-C9-C10 83° | 5.77 |